**Bond lengths and angles (calculated, isolated molecules, atoms numbered as in the SMILES, hydrogens last)**

CC(C)(C)[C@H]1C[C@@H](c2ccccc2)CC[C@H]1F:

bond	length (Å)
C1-C2	1.529
C2-C3	1.530
C2-C4	1.531
C2-C5	1.552
C5-C6	1.531
C6-C7	1.532
C7-C8	1.507
C8:C9	1.397
C9:C10	1.390
C10:C11	1.392
C11:C12	1.389
C12:C13	1.392
C7-C14	1.529
C14-C15	1.523
C15-C16	1.516
C16-F17	1.405
C16-C5	1.523
C13:C8	1.394

angle	value (degrees)
C1-C2-C3	108.7
C1-C2-C4	107.8
C1-C2-C5	110.5
C3-C2-C4	108.6
C3-C2-C5	112.7
C4-C2-C5	108.5
C2-C5-C6	113.7
C2-C5-C16	115.3
C6-C5-C16	109.5
C5-C6-C7	111.8
C6-C7-C8	112.0
C6-C7-C14	109.7
C8-C7-C14	112.0
C7-C8-C9	121.2

CC(C)(C)[C@H]1C[C@@H](c2ccccc2)CC[C@@H]1F:

bond	length (Å)
C1-C2	1.531
C2-C3	1.532
C2-C4	1.529
C2-C5	1.557
C5-C6	1.537
C6-C7	1.532
C7-C8	1.508
C8:C9	1.394
C9:C10	1.392
C10:C11	1.389
C11:C12	1.392
C12:C13	1.389
C7-C14	1.528
C14-C15	1.521
C15-C16	1.513
C16-F17	1.398
C16-C5	1.524
C13:C8	1.397

angle	value (degrees)
C1-C2-C3	106.9
C1-C2-C4	108.5
C1-C2-C5	110.4
C3-C2-C4	109.1
C3-C2-C5	110.2
C4-C2-C5	111.6
C2-C5-C6	113.4
C2-C5-C16	114.4
C6-C5-C16	106.8
C5-C6-C7	113.1
C6-C7-C8	111.6
C6-C7-C14	110.5
C8-C7-C14	112.0
C7-C8-C9	120.7